## Geometry of CC[C@@]1(C(F)F)CN[C@@H](B(O)O)[C@]1(/N=C/c1ccns1)C(F)(F)F, C12H15BF5N3O2S, calculated (isolated molecules, Å, at the energy minimum)

Rotational constants (GHz): 0.302, 0.180, 0.162

39
CC[C@@]1(C(F)F)CN[C@@H](B(O)O)[C@]1(/N=C/c1ccns1)C(F)(F)F
C -1.3105 0.9789 0.6786
B -0.3477 -0.6631 -2.6688
F 1.4520 -2.1380 1.4135
H -0.7314 -1.9653 2.4930
H 1.1025 -1.8771 -3.1513
S 2.9583 1.7936 -1.7584
H -2.5545 2.6923 0.9904
C -2.6080 1.6184 1.1632
H -0.6253 0.9144 -3.7605
H -1.1830 1.1986 -0.3823
H 3.6504 2.0881 1.7284
C 0.6756 -2.3378 0.3416
N 0.9614 -0.1120 -0.5246
H -0.7663 -2.5438 -1.5781
N -2.3028 -1.2251 -1.1306
H -3.3499 -0.8364 0.6586
O -1.0057 0.4845 -2.9912
C 2.7099 1.4080 -0.1125
N 4.1651 2.8727 -1.4736
C -1.1770 -0.5503 0.8652
C -0.9820 -0.9211 2.3274
C -0.8894 -1.4710 -1.4106
H 1.6432 0.2848 1.4120
C 4.3927 2.9545 -0.1759
H -2.5465 -0.2981 -1.4579
H -2.7781 1.4551 2.2235
H -0.4748 1.4636 1.1812
O 0.6669 -1.0863 -3.4698
C 1.7092 0.4557 0.3386
C -2.4219 -1.2813 0.3141
C -0.0629 -1.0797 -0.1213
F -2.1305 -0.6746 3.0177
F -0.1642 -3.3335 0.6542
H -3.4762 1.2497 0.6194
F 1.4751 -2.7931 -0.6328
H 5.1637 3.6259 0.1726
C 3.5885 2.1374 0.6524
H -2.4127 -2.3244 0.6356
F -0.0134 -0.1642 2.9191